Molecules in contact (computed, isolated molecules, best geometry found, against the relaxed molecules far apart, from a machine-learned potential, ±0.1 kcal/mol)

pair	interaction energy (kcal/mol)	closest contact
CC[C@@H](O)Br with c1ccsc1	-6.1	H···C 2.34 Å